## Computed electron affinities of radicals (isolated molecules, 298.15 K, machine-learned potential, ±0.02 eV)

radical: anion, electron affinity (eV)
- CSC[N]c1cccc(S(C)(=O)=O)c1: CSC[N-]c1cccc(S(C)(=O)=O)c1, 2.541
- [CH2]S(=O)(=O)c1cccc(NCSC)c1: [CH2-]S(=O)(=O)c1cccc(NCSC)c1, 2.350
- CSC[N]c1cccc([N+](=O)[O-])c1: CSC[N-]c1cccc([N+](=O)[O-])c1, 2.563
- CSc1cccc([N]CC(=O)O)c1: CSc1cccc([N-]CC(=O)O)c1, 2.761
- CSc1cccc(N[CH]C(=O)O)c1: CSc1cccc(N[CH-]C(=O)O)c1, 1.533
- CSc1cccc(NCC([O])=O)c1: CSc1cccc(NCC(=O)[O-])c1, 4.092
- CSc1cccc([N]CC2CC2)c1: CSc1cccc([N-]CC2CC2)c1, 1.923